# Geometry (calculated, gas phase, Å, at the energy minimum)

21
C6H8N2O5
H 0.197 -2.552 0.349
O 0.422 -3.724 -1.955
H 1.458 -2.859 -4.190
O 0.434 -1.655 -2.843
H -0.314 0.451 3.178
H -0.594 3.492 1.340
O -1.330 2.474 4.227
H -0.308 -2.887 -4.341
C 0.379 -2.524 -1.842
C 0.255 -1.885 -0.503
C 0.014 1.334 2.639
C 0.040 1.073 1.157
H 1.045 1.534 2.938
O 0.112 -0.280 0.957
O 0.030 1.886 0.280
C 0.555 -2.258 -4.140
C -0.828 2.511 3.122
N -0.904 3.574 2.293
H 0.600 -1.431 -4.837
N 0.224 -0.615 -0.406
H -1.488 4.340 2.578
SMILES: COC(=O)/C=N/OC(=O)CC(N)=O

23
C7H9NO6
O -2.857 1.481 0.554
H 1.040 -1.746 0.824
C 1.347 -1.503 -0.191
O 2.988 -0.264 1.728
H 0.885 -2.243 -0.842
C 0.807 -0.145 -0.552
O -3.823 0.610 -1.285
C -3.403 2.762 0.196
H -3.000 3.077 -0.762
H 3.175 -1.178 -1.310
O 1.462 0.770 -0.955
H -3.138 -1.606 0.393
C -2.496 -0.791 0.089
O -0.545 0.066 -0.431
N -1.255 -1.063 0.016
O 4.788 -0.367 0.398
C -3.130 0.511 -0.307
H -4.485 2.703 0.134
H 3.238 -2.526 -0.188
H -3.094 3.436 0.986
C 2.856 -1.514 -0.327
H 5.132 0.176 1.118
C 3.510 -0.646 0.713
SMILES: COC(=O)/C=N\OC(=O)CCC(=O)O

26
C10H10N2O4
O 1.075 -3.813 -1.369
N 0.029 -1.394 0.893
O 1.794 -1.704 -1.048
O -0.980 -1.372 1.856
C -1.076 -0.163 2.519
H 0.983 0.939 -0.430
C -2.304 2.828 -0.426
H 0.850 0.604 1.955
O -1.904 -0.083 3.374
H 2.274 -2.187 -3.011
C -1.876 2.266 0.770
H -3.241 3.367 -0.468
C 0.011 -2.505 0.271
C 2.768 -1.933 -2.078
C -0.167 0.960 2.082
C 0.051 1.485 -0.389
H 0.083 2.030 -2.466
C -0.666 1.578 0.797
C 1.012 -2.753 -0.800
H 3.433 -2.743 -1.790
H 3.313 -1.001 -2.170
N -1.619 2.752 -1.571
C -0.462 2.087 -1.532
H -0.206 1.690 2.886
H -0.698 -3.297 0.482
H -2.478 2.362 1.663
SMILES: COC(=O)/C=N/OC(=O)Cc1ccncc1

26
C10H10N2O4
C -1.684 -0.954 -0.822
C -1.669 0.740 1.767
C 1.967 0.726 -1.624
O 1.136 1.583 -0.821
C -1.104 -1.433 -1.988
C 0.808 2.928 1.074
C 1.723 2.044 0.277
H -1.138 -1.163 2.539
H 2.836 1.275 -1.975
C -1.699 -0.770 1.691
H 2.288 -0.130 -1.037
H -2.563 -0.325 -0.873
O -2.601 1.459 1.958
C -1.113 -1.285 0.404
H 1.343 0.408 -2.449
O -0.384 1.157 1.557
H 1.400 -3.158 -0.866
H -2.740 -1.067 1.795
O 2.858 1.831 0.610
C 0.017 -2.093 0.386
C 0.520 -2.528 -0.835
N -0.015 -2.209 -2.015
H 1.069 3.972 1.181
H 0.506 -2.380 1.307
N -0.231 2.555 1.709
H -1.532 -1.184 -2.950
SMILES: COC(=O)/C=N\OC(=O)Cc1ccncc1

20
C6H7NO6
C -1.421 -0.556 1.073
O -1.274 1.949 -1.522
H 1.756 -2.774 2.863
O 2.228 -1.148 -0.012
C -1.786 0.045 -0.261
C 2.313 -2.165 0.835
H -0.926 3.555 -2.690
N 0.129 -1.932 2.107
H -2.751 0.534 -0.177
O -0.325 -1.355 0.896
O 3.168 -3.004 0.742
C 1.354 -2.270 1.995
C -0.740 1.034 -0.724
O 0.431 0.996 -0.430
C -0.339 2.905 -2.053
H 0.432 2.395 -2.623
O -1.972 -0.352 2.107
H -1.848 -0.739 -1.016
H 0.119 3.465 -1.243
H 1.451 -0.582 0.133
SMILES: COC(=O)CC(=O)O/N=C\C(=O)O

24
C8H11NO4
H 2.906 -1.372 0.308
H 3.645 0.170 0.828
C -1.262 -0.631 0.367
C 0.953 0.625 -2.579
N -0.561 -0.248 -0.630
C -3.266 -0.374 1.908
H 1.496 1.194 -3.330
C 0.257 1.637 -1.704
C 3.363 -0.443 -0.021
O -0.542 1.167 -0.702
H -1.983 0.355 3.564
H 0.233 -0.024 -3.070
H -4.046 0.342 2.113
H -1.556 -1.308 2.955
O 2.283 -1.348 -2.239
C -2.048 -0.366 2.765
H -1.310 -1.712 0.457
H -1.897 1.249 1.238
C -1.971 0.182 1.354
O 2.415 0.336 -0.757
C 1.935 -0.264 -1.855
H 4.228 -0.669 -0.639
H -3.604 -1.321 1.515
O 0.334 2.822 -1.846
SMILES: COC(=O)CC(=O)O/N=C\C1CC1